Calculated forces (±0.009 eV/Å), one bond to hydrogen stretched or pressed. Atoms in the order of the SMILES, hydrogens last

molecule,bond,relaxed length (Å),length (Å),"force on H, away from its neighbour (eV/Å)",energy above the relaxed shape (eV)
C/C=C/C=C\CN,C1–H9,1.089,1.416,-4.510,1.000
COc1ccc(CCN=[N+]=[N-])cc1,C5–H18,1.084,0.953,6.657,0.381
CSCOC(=S)Cc1ccc([N+](=O)[O-])cc1,C9–H24,1.082,1.299,-4.189,0.556
CP(C)/C=C/C1CC1,C6–H17,1.082,0.952,6.584,0.375